**Reaction enthalpies from bond strengths, calculated (gas phase, 298.15 K, bond dissociation enthalpies in kcal/mol, from a machine-learned potential, ±0.7 kcal/mol)**

FC(F)(F)c1cnc(Cc2ccccc2)cn1 + ammonia, N -> aminomethylbenzene, NCc1ccccc1 + FC(F)(F)c1cnccn1: ΔH 14.7 kcal/mol
  broken: C-C in FC(F)(F)c1cnc(Cc2ccccc2)cn1 88.7, N-H in ammonia, N 107.2
  formed: C-N in aminomethylbenzene, NCc1ccccc1 73.0, C-H in FC(F)(F)c1cnccn1 108.2